**Reaction energies, calculated (isolated molecules, 298.15 K, from a machine-learned potential, ±0.7 kcal/mol)**

reaction	type	ΔH (kcal/mol)
OCC(CO)c1ccncc1 + chlorine, ClCl = OCC(CO)c1ccnc(Cl)c1 + hydrogen chloride, Cl	chlorination of the aromatic ring	-30.8
OCC(CO)c1ccncc1 + chlorine, ClCl = OCC(Cl)(CO)c1ccncc1 + hydrogen chloride, Cl	chlorination of a saturated carbon	-31.1